**Calculated reaction enthalpies from bond strengths (gas phase, 298.15 K, bond dissociation enthalpies in kcal/mol, machine-learned potential, ±0.5 kcal/mol)**

C=C(C)CC(N)=O + hydrogen chloride (Cl) -> C=C(CCl)CC(N)=O + hydrogen ([H][H]): ΔH 17.1 kcal/mol
  broken: C-H in C=C(C)CC(N)=O 89.2, Cl-H in hydrogen chloride (Cl) 103.0
  formed: C-Cl in C=C(CCl)CC(N)=O 71.0, H-H in hydrogen ([H][H]) 104.1

COC(=O)C(O)C(=O)O + methane (C) -> CC(=O)C(O)C(=O)O + methanol (CO): ΔH 11.1 kcal/mol
  broken: C-O in COC(=O)C(O)C(=O)O 101.2, C-H in methane (C) 104.7
  formed: C-C in CC(=O)C(O)C(=O)O 90.1, O-H in methanol (CO) 104.7

CC(C)c1ncco1 + chlorine (ClCl) -> CC(C)(Cl)c1ncco1 + hydrogen chloride (Cl): ΔH -30.1 kcal/mol
  broken: C-H in CC(C)c1ncco1 84.3, Cl-Cl in chlorine (ClCl) 57.8
  formed: C-Cl in CC(C)(Cl)c1ncco1 69.2, H-Cl in hydrogen chloride (Cl) 103.0